Calculated electron affinities of radicals (isolated molecules, 298.15 K, machine-learned potential, ±1.8 kJ/mol):

radical: anion; electron affinity (kJ/mol)
[CH2]S(=O)(=O)C=[O+][O-]: [CH2-]S(=O)(=O)C=[O+][O-]; 327
N[CH]C=[O+][O-]: N[CH-]C=[O+][O-]; 151
[O-][O+]=C[C]1CO1: [O-][O+]=C[C-]1CO1; 168
[O-][O+]=C[CH]O: [O-][O+]=C[CH-]O; 204
[O-][O+]=C[CH]c1ccccc1: [O-][O+]=C[CH-]c1ccccc1; 203